Electron affinities of radicals, calculated (gas phase, 298.15 K, machine-learned potential, ±0.5 kcal/mol)

| radical | anion | electron affinity (kcal/mol) |
| --- | --- | --- |
| [CH2]C(=O)NC1CC(S)OC1=O | [CH2-]C(=O)NC1CC(S)OC1=O | 45.5 |
| CC(=O)[N]C1CC(S)OC1=O | CC(=O)[N-]C1CC(S)OC1=O | 75.9 |
| CC(=O)N[C]1CC(S)OC1=O | CC(=O)N[C-]1CC(S)OC1=O | 45.4 |
| CC(=O)NC1CC([S])OC1=O | CC(=O)NC1CC([S-])OC1=O | 69.3 |